## Calculated conformers (gas phase, atoms numbered as in the SMILES, hydrogens last, from a machine-learned potential, ±0.004 eV)

### C=NOC(=O)CC(C)(C)C

conformer: shape, energy above the lowest (eV)
- 1: C1-N2-O3-C4 -180°; N2-O3-C4-O5 -3°; O3-C4-C6-C7 -100°; C4-C6-C7-C8 175°, 0.000
- 2: C1-N2-O3-C4 180°; N2-O3-C4-O5 0°; O3-C4-C6-C7 -180°; C4-C6-C7-C8 180°, 0.013
- 3: C1-N2-O3-C4 178°; N2-O3-C4-O5 2°; O3-C4-C6-C7 -137°; C4-C6-C7-C8 172°, 0.022
- 4: C1-N2-O3-C4 180°; N2-O3-C4-O5 -180°; O3-C4-C6-C7 -180°; C4-C6-C7-C8 -62°, 0.022
- 5: C1-N2-O3-C4 178°; N2-O3-C4-O5 177°; O3-C4-C6-C7 -97°; C4-C6-C7-C8 178°, 0.043

### ClC[C@H]1N[C@H]1Cc1ccccc1

- 1: Cl1-C2-C3-N4 -152°; N4-C5-C6-C7 -84°; C5-C6-C7-C8 -107°, 0.000
- 2: Cl1-C2-C3-N4 -165°; N4-C5-C6-C7 178°; C5-C6-C7-C8 -75°, 0.031
- 3: Cl1-C2-C3-N4 86°; N4-C5-C6-C7 -86°; C5-C6-C7-C8 -104°, 0.032
- 4: Cl1-C2-C3-N4 -162°; N4-C5-C6-C7 171°; C5-C6-C7-C8 -99°, 0.032
- 5: Cl1-C2-C3-N4 84°; N4-C5-C6-C7 152°; C5-C6-C7-C8 -107°, 0.042

### ClC[C@H]1N[C@@H]1Cc1ccccc1

- 1: Cl1-C2-C3-N4 -155°; N4-C5-C6-C7 -40°; C5-C6-C7-C8 -90°, 0.000
- 2: Cl1-C2-C3-N4 -40°; N4-C5-C6-C7 83°; C5-C6-C7-C8 107°, 0.049
- 3: Cl1-C2-C3-N4 -158°; N4-C5-C6-C7 -166°; C5-C6-C7-C8 -97°, 0.051
- 4: Cl1-C2-C3-N4 74°; N4-C5-C6-C7 83°; C5-C6-C7-C8 -73°, 0.063
- 5: Cl1-C2-C3-N4 75°; N4-C5-C6-C7 -156°; C5-C6-C7-C8 88°, 0.071

### C#C/C=C/C=C/C=C/C=C

- 1: C3-C4-C5-C6 -180°; C5-C6-C7-C8 180°; C7-C8-C9-C10 -180°, 0.000
- 2: C3-C4-C5-C6 180°; C5-C6-C7-C8 180°; C7-C8-C9-C10 -26°, 0.136
- 3: C3-C4-C5-C6 180°; C5-C6-C7-C8 -20°; C7-C8-C9-C10 -180°, 0.139
- 4: C3-C4-C5-C6 -23°; C5-C6-C7-C8 179°; C7-C8-C9-C10 180°, 0.144
- 5: C3-C4-C5-C6 -28°; C5-C6-C7-C8 -25°; C7-C8-C9-C10 180°, 0.282